Electron affinities of radicals (computed, gas phase, 298.15 K, ±0.02 eV)

radical: anion | electron affinity (eV)
COC(=O)C=CB([O])O: COC(=O)C=CB([O-])O | 3.442
[C]#CCC=CC=C=O: [C-]#CCC=CC=C=O | 3.078
[CH2]C(=O)C=CC=C=O: [CH2-]C(=O)C=CC=C=O | 2.038
[CH2]C(=O)CC=CC=C=O: [CH2-]C(=O)CC=CC=C=O | 2.186
CC(=O)[CH]C=CC=C=O: CC(=O)[CH-]C=CC=C=O | 1.761